Calculated bonds broken and formed (gas phase, 298.15 K, bond dissociation enthalpies in kcal/mol, ±0.5 kcal/mol)

O=CCC(=O)OCF + OO (hydrogen peroxide) → O=CCC(=O)O + OOCF: ΔH -7.3 kcal/mol
  broken: C-O in O=CCC(=O)OCF 94.5, O-O in OO (hydrogen peroxide) 50.1
  formed: C-O in O=CCC(=O)O 109.4, O-O in OOCF 42.5

O=CCC(=O)OCO + Br (hydrogen bromide) → O=CCC(=O)Br + OCO: ΔH 13.1 kcal/mol
  broken: C-O in O=CCC(=O)OCO 99.1, Br-H in Br (hydrogen bromide) 87.2
  formed: C-Br in O=CCC(=O)Br 68.2, O-H in OCO 105.0